Distorted molecules: computed positions (Å) and forces (kJ/mol/Å, ±0.9); atoms in the order of the SMILES, hydrogens last

## CCC(=O)/C=C/c1ccc([N+](=O)[O-])cc1

Energy above the relaxed shape: 412.8 kJ/mol

Positions:
C1 3.392 3.800 -1.086
C2 2.041 3.179 -0.795
C3 2.106 1.692 -0.542
O4 3.148 1.071 -0.583
C5 0.808 1.028 -0.241
C6 0.750 -0.298 -0.058
C7 -0.443 -1.088 0.238
C8 -0.322 -2.480 0.308
C9 -1.420 -3.285 0.580
C10 -3.012 -2.493 0.848
N11 -3.814 -3.512 1.079
O12 -3.651 -4.723 1.109
O13 -4.881 -2.947 1.275
C14 -2.807 -1.298 0.729
C15 -1.702 -0.511 0.454
H16 4.072 3.653 -0.249
H17 3.292 4.868 -1.269
H18 3.848 3.339 -1.959
H19 1.569 3.639 0.078
H20 1.342 3.336 -1.621
H21 -0.072 1.656 -0.187
H22 1.684 -0.842 -0.145
H23 0.645 -2.934 0.145
H24 -1.339 -4.359 0.635
H25 -3.781 -0.869 0.900
H26 -1.821 0.562 0.415

Forces:
C1 3.0 -0.5 -0.5
C2 2.3 -0.9 0.2
C3 -1.4 3.2 0.6
O4 2.5 -2.0 -0.8
C5 0.0 0.3 -0.3
C6 0.5 3.0 0.7
C7 -102.7 138.5 9.9
C8 -134.9 -178.0 39.4
C9 -172.5 226.8 18.9
C10 1241.4 -1140.4 -179.8
N11 -414.3 -93.8 87.3
O12 72.4 67.9 -18.0
O13 -340.6 -49.1 77.2
C14 -310.0 883.6 5.3
C15 195.1 -12.6 -37.7
H16 -1.0 0.0 -1.1
H17 -0.2 -0.2 0.1
H18 -1.1 0.8 1.5
H19 -1.1 0.3 0.3
H20 -1.6 0.9 -0.5
H21 0.1 0.2 -0.9
H22 0.6 -1.5 0.4
H23 7.5 -4.4 -1.2
H24 -11.6 0.2 2.5
H25 -23.3 167.0 -5.9
H26 -8.7 -9.0 2.4

## C#CC[C@@H](C=C)C[C@@H](C=C)[C@H]1CO1

Energy above the relaxed shape: 25.3 kJ/mol

Positions:
C1 -3.105 0.880 2.521
C2 -2.094 0.221 2.518
C3 -0.853 -0.550 2.486
C4 0.027 -0.211 1.269
C5 1.328 -0.948 1.381
C6 2.509 -0.379 1.613
C7 -0.700 -0.572 -0.029
C8 0.016 -0.128 -1.309
C9 -0.690 -0.680 -2.511
C10 -0.124 -1.477 -3.415
C11 0.060 1.378 -1.390
C12 1.234 2.146 -0.982
O13 0.869 1.890 -2.287
H14 -3.997 1.452 2.538
H15 -1.090 -1.617 2.474
H16 -0.290 -0.360 3.400
H17 0.226 0.864 1.292
H18 1.269 -2.028 1.275
H19 2.602 0.694 1.726
H20 3.411 -0.966 1.701
H21 -1.702 -0.135 -0.010
H22 -0.835 -1.657 -0.062
H23 1.046 -0.495 -1.306
H24 -1.733 -0.397 -2.626
H25 -0.680 -1.851 -4.263
H26 0.914 -1.769 -3.330
H27 -0.908 1.870 -1.344
H28 2.103 1.613 -0.618
H29 1.119 3.167 -0.639

Forces:
C1 10.5 -7.2 0.3
C2 -7.3 5.2 -0.1
C3 -0.4 -1.8 0.6
C4 2.4 2.4 -2.7
C5 -5.0 -1.3 -0.5
C6 1.7 3.7 0.4
C7 -1.2 -7.8 0.9
C8 -16.5 -15.2 25.2
C9 2.3 2.7 1.1
C10 -0.3 0.5 -2.0
C11 -226.4 -140.9 233.9
C12 26.9 18.9 153.6
O13 234.6 145.1 -424.7
H14 -3.5 2.3 -0.1
H15 -0.1 -0.2 -0.1
H16 0.0 0.5 0.2
H17 -0.4 -1.9 -0.3
H18 0.7 0.9 0.3
H19 -0.7 -1.6 0.1
H20 1.7 -1.0 -0.1
H21 1.4 0.7 -1.0
H22 -0.7 0.3 1.3
H23 0.8 1.7 -0.5
H24 -0.8 -0.2 0.3
H25 0.3 -0.4 0.0
H26 0.2 -0.4 0.1
H27 -21.2 -6.5 24.1
H28 1.5 -1.6 -4.4
H29 -0.4 3.0 -5.9

## CC#C[C@@H]1C[C@H]1/C=C\[N+](=O)[O-]

Energy above the relaxed shape: 45.7 kJ/mol

Positions:
C1 2.441 2.256 2.388
C2 1.960 1.567 1.272
C3 1.470 0.896 0.375
C4 0.966 0.187 -0.742
C5 -0.010 0.843 -1.715
C6 -0.558 -0.149 -0.716
C7 -0.875 -1.475 -1.224
C8 -1.884 -2.325 -0.845
N9 -2.846 -2.079 0.197
O10 -2.803 -1.025 0.810
O11 -3.654 -3.024 0.468
H12 2.088 1.915 3.373
H13 3.581 2.234 2.440
H14 2.215 3.361 2.362
H15 1.561 -0.592 -1.119
H16 0.072 0.534 -2.745
H17 -0.247 1.821 -1.538
H18 -1.139 0.212 0.110
H19 -0.345 -1.833 -2.043
H20 -2.040 -3.248 -1.343

Forces:
C1 221.2 246.1 218.6
C2 -153.4 -192.1 -225.7
C3 103.8 131.9 124.5
C4 -192.1 61.5 -11.2
C5 101.7 -240.7 21.0
C6 68.5 -25.0 -42.4
C7 -273.2 -32.1 178.0
C8 108.2 120.0 -41.4
N9 -89.4 -156.0 84.3
O10 -23.1 6.8 1.1
O11 143.0 164.0 -77.0
H12 -5.2 -18.6 -49.8
H13 -129.8 -14.2 -10.4
H14 2.7 -102.5 -15.5
H15 67.5 -74.6 -47.7
H16 -9.0 1.0 -4.1
H17 -45.8 220.2 32.7
H18 10.9 13.6 4.4
H19 109.8 -51.4 -125.2
H20 -16.4 -58.3 -14.3